## Geometry, calculated (gas phase, Å, at the energy minimum)

21
C5H10N2O3S
C 1.86 -2.25 -1.97
C 1.00 -2.02 -0.76
H 0.67 2.33 2.33
H -2.65 -1.24 -0.56
C -0.32 2.51 1.92
O 1.18 -2.49 0.33
C -0.79 -0.73 0.05
O -0.04 -1.20 -1.07
C -0.07 0.50 0.61
H -0.80 -1.50 0.82
H 2.36 -1.32 -2.21
H -2.15 0.21 -1.12
H 0.80 3.28 0.01
N -2.13 -0.41 -0.32
H 2.58 -3.02 -1.76
H 1.24 -2.53 -2.82
N -0.84 1.28 1.41
H -1.84 1.15 1.33
S -0.19 3.85 0.69
H -0.97 2.88 2.71
O 1.10 0.72 0.39

Structure: CC(=O)O[C@H](N)C(=O)NCS

21
C6H9N3O3
H 1.42 -1.91 -2.75
C 1.07 0.88 -0.93
O -1.17 1.00 1.36
H -2.28 0.26 3.56
C -1.09 1.45 -0.00
H -2.52 -1.44 3.07
H -0.89 -0.78 3.31
O -2.31 -0.78 0.59
C -1.84 -0.16 1.52
C 3.19 -0.32 -1.29
H -2.09 1.47 -0.42
H 1.89 0.32 -2.79
C -1.90 -0.56 2.96
C 1.82 -0.15 -1.81
H 1.23 -1.99 -1.14
N 1.09 -1.40 -1.95
H -0.60 -0.25 -1.17
H -0.65 2.44 0.06
N -0.25 0.62 -0.80
O 1.65 1.85 -0.48
N 4.25 -0.56 -0.90

Structure: CC(=O)OCNC(=O)[C@H](N)C#N

24
C7H11N3O3
H 0.93 -0.45 3.84
H -0.33 -1.42 4.58
H 1.57 -0.43 -2.76
C 0.09 0.72 -1.96
H -0.22 2.85 -2.14
C -0.87 0.66 -0.76
O 0.03 -2.51 1.70
H 1.83 -0.06 -1.20
H 1.20 2.42 -1.20
H -2.56 -0.04 0.96
H 1.15 -2.22 3.98
C -1.78 -0.79 0.95
H -0.52 0.50 -2.83
C 0.61 2.16 -2.08
O -1.53 1.62 -0.44
C 0.43 -1.42 3.81
C 1.45 2.28 -3.27
N 2.12 2.32 -4.22
N -0.93 -0.55 -0.17
N 1.11 -0.31 -1.87
H -0.29 -1.27 -0.48
H -2.19 -1.80 0.90
O -1.10 -0.64 2.21
C -0.20 -1.61 2.47

Structure: CC(=O)OCNC(=O)[C@H](N)CC#N

23
C6H11FN2O3
H 2.47 -0.73 -2.73
O 1.78 -0.56 -0.36
C 1.50 -0.57 -3.19
H 1.60 -0.09 -4.16
C -0.56 -0.85 1.14
C 0.70 -0.31 -0.85
H -1.23 2.16 3.59
C 0.60 0.24 -2.28
H 0.30 -1.46 1.39
C -0.59 1.40 4.04
F 0.90 -1.81 -3.40
N -0.49 -0.47 -0.22
H -0.88 1.07 -3.43
H 0.43 1.77 4.01
H -1.04 -0.54 -3.20
H -1.48 -1.40 1.34
O -0.83 -0.97 3.74
C -0.68 0.12 3.26
H -0.88 1.22 5.07
O -0.55 0.34 1.94
H 1.01 1.25 -2.22
N -0.78 0.33 -2.75
H -1.30 -0.14 -0.72

Structure: CC(=O)OCNC(=O)[C@H](N)CF

20
C5H9FN2O3
O 1.67 0.88 -0.40
H -2.66 -0.14 0.88
O -0.17 -0.40 2.34
C -0.63 -0.73 1.26
C 1.46 -0.46 0.07
H 0.93 3.11 -1.67
H 1.99 -1.14 -0.59
H 2.64 2.78 -1.82
C 1.41 1.05 -1.72
O 1.01 0.16 -2.42
F -2.29 -1.86 -0.02
H -3.50 -1.44 2.55
H -0.38 -1.12 -0.72
N -2.58 -1.72 2.27
H -1.93 -1.61 3.03
H 1.56 2.53 -3.22
N 0.08 -0.81 0.12
C 1.66 2.46 -2.14
C -2.12 -1.06 1.12
H 1.86 -0.47 1.08

Structure: CC(=O)OCNC(=O)[C@H](N)F

22
C5H11N3O3
H -0.23 -2.29 1.08
C -2.27 -0.80 1.18
O -1.77 -1.37 0.07
C 1.80 1.21 -0.80
H 3.06 0.93 0.75
H -4.25 -1.25 0.54
C -0.37 -1.72 0.17
O 0.92 -0.63 -2.05
H 1.07 1.99 -1.03
N 2.19 1.42 0.59
H 0.63 -0.05 1.02
H -0.17 -2.30 -0.72
C 1.03 -0.10 -0.96
H 2.37 2.40 0.76
O -1.62 -0.59 2.18
H -3.77 0.43 0.33
H 3.19 2.10 -2.00
N 0.48 -0.58 0.18
H -4.14 -0.18 1.96
N 2.92 1.17 -1.72
H 2.64 0.65 -2.54
C -3.71 -0.43 1.00

Structure: CC(=O)OCNC(=O)C(N)N